Electron affinities of radicals (computed, gas phase, 298.15 K, ±0.02 eV):

| radical | anion | electron affinity (eV) |
| --- | --- | --- |
| [CH2]S(=O)C(O)CC(=O)Cc1ccc(Cl)cc1 | [CH2-]S(=O)C(O)CC(=O)Cc1ccc(Cl)cc1 | 2.520 |
| CS(=O)[C](O)CC(=O)Cc1ccc(Cl)cc1 | CS(=O)[C-](O)CC(=O)Cc1ccc(Cl)cc1 | 1.798 |
| CS(=O)C(O)[CH]C(=O)Cc1ccc(Cl)cc1 | CS(=O)C(O)[CH-]C(=O)Cc1ccc(Cl)cc1 | 2.889 |
| CS(=O)C(O)CC(=O)[CH]c1ccc(Cl)cc1 | CS(=O)C(O)CC(=O)[CH-]c1ccc(Cl)cc1 | 2.926 |
| [CH2]S(=O)CC(=O)CC(N)O | [CH2-]S(=O)CC(=O)CC(N)O | 2.405 |
| CS(=O)[CH]C(=O)CC(N)O | CS(=O)[CH-]C(=O)CC(N)O | 3.084 |
| CS(=O)CC(=O)[CH]C(N)O | CS(=O)CC(=O)[CH-]C(N)O | 2.786 |
| CS(=O)CC(=O)CC([NH])O | CS(=O)CC(=O)CC([NH-])O | 2.052 |
| CS(=O)CC(=O)CC(N)[O] | CS(=O)CC(=O)CC(N)[O-] | 2.911 |
| CSC([O])CC(=O)CCN | CSC([O-])CC(=O)CCN | 2.952 |
| CSC(O)[CH]C(=O)CCN | CSC(O)[CH-]C(=O)CCN | 2.607 |
| CSC(O)CC(=O)[CH]CN | CSC(O)CC(=O)[CH-]CN | 2.560 |
| CSC(O)CC(=O)CC[NH] | CSC(O)CC(=O)CC[NH-] | 1.308 |
| CSC([O])CC(=O)CS(C)=O | CSC([O-])CC(=O)CS(C)=O | 3.272 |
| CSC(O)[CH]C(=O)CS(C)=O | CSC(O)[CH-]C(=O)CS(C)=O | 2.958 |
| CSC(O)CC(=O)[CH]S(C)=O | CSC(O)CC(=O)[CH-]S(C)=O | 3.188 |
| [CH2]S(=O)CC(=O)CC(O)SC | [CH2-]S(=O)CC(=O)CC(O)SC | 2.545 |
| CS[CH]C(=O)CC(O)C#N | CS[CH-]C(=O)CC(O)C#N | 2.647 |
| CSCC(=O)[CH]C(O)C#N | CSCC(=O)[CH-]C(O)C#N | 2.974 |
| CSCC(=O)C[C](O)C#N | CSCC(=O)C[C-](O)C#N | 1.418 |
| CSCC(=O)CC([O])C#N | CSCC(=O)CC([O-])C#N | 3.343 |
| CS[CH]C(=O)CC(O)[SiH3] | CS[CH-]C(=O)CC(O)[SiH3] | 2.362 |
| CSCC(=O)[CH]C(O)[SiH3] | CSCC(=O)[CH-]C(O)[SiH3] | 2.514 |
| CSCC(=O)CC([O])[SiH3] | CSCC(=O)CC([O-])[SiH3] | 2.476 |
| CS[CH]C(=O)CC(O)c1ccc([N+](=O)[O-])cc1 | CS[CH-]C(=O)CC(O)c1ccc([N+](=O)[O-])cc1 | 2.744 |
| CSCC(=O)[CH]C(O)c1ccc([N+](=O)[O-])cc1 | CSCC(=O)[CH-]C(O)c1ccc([N+](=O)[O-])cc1 | 2.901 |
| CSCC(=O)CC([O])c1ccc([N+](=O)[O-])cc1 | CSCC(=O)CC([O-])c1ccc([N+](=O)[O-])cc1 | 3.244 |
| CS[CH]C(=O)CCO | CS[CH-]C(=O)CCO | 2.224 |
| CSCC(=O)[CH]CO | CSCC(=O)[CH-]CO | 2.334 |
| CSCC(=O)CC[O] | CSCC(=O)CC[O-] | 2.576 |
| C[Si](C)(C)C([O])CC(=O)Cc1ccc(N)cc1 | C[Si](C)(C)C([O-])CC(=O)Cc1ccc(N)cc1 | 2.175 |
| C[Si](C)(C)C(O)[CH]C(=O)Cc1ccc(N)cc1 | C[Si](C)(C)C(O)[CH-]C(=O)Cc1ccc(N)cc1 | 2.141 |
| C[Si](C)(C)C(O)CC(=O)[CH]c1ccc(N)cc1 | C[Si](C)(C)C(O)CC(=O)[CH-]c1ccc(N)cc1 | 2.292 |
| C[Si](C)(C)C(O)CC(=O)Cc1ccc([NH])cc1 | C[Si](C)(C)C(O)CC(=O)Cc1ccc([NH-])cc1 | 2.065 |
| C[Si](C)(C)[CH]C(=O)CC(O)C=O | C[Si](C)(C)[CH-]C(=O)CC(O)C=O | 2.898 |
| C[Si](C)(C)CC(=O)[CH]C(O)C=O | C[Si](C)(C)CC(=O)[CH-]C(O)C=O | 2.650 |
| C[Si](C)(C)CC(=O)C[C](O)C=O | C[Si](C)(C)CC(=O)C[C-](O)C=O | 1.819 |
| C[Si](C)(C)CC(=O)CC([O])C=O | C[Si](C)(C)CC(=O)CC([O-])C=O | 2.651 |
| C[Si](C)(C)[CH]C(=O)CC(O)Cc1ccccc1 | C[Si](C)(C)[CH-]C(=O)CC(O)Cc1ccccc1 | 2.709 |
| C[Si](C)(C)CC(=O)[CH]C(O)Cc1ccccc1 | C[Si](C)(C)CC(=O)[CH-]C(O)Cc1ccccc1 | 2.364 |
| C[Si](C)(C)CC(=O)CC([O])Cc1ccccc1 | C[Si](C)(C)CC(=O)CC([O-])Cc1ccccc1 | 2.743 |
| Cc1ccc(C([O])CC(=O)CCl)cc1 | Cc1ccc(C([O-])CC(=O)CCl)cc1 | 2.936 |
| Cc1ccc(C(O)[CH]C(=O)CCl)cc1 | Cc1ccc(C(O)[CH-]C(=O)CCl)cc1 | 2.702 |
| Cc1ccc(C(O)CC(=O)[CH]Cl)cc1 | Cc1ccc(C(O)CC(=O)[CH-]Cl)cc1 | 2.565 |